# Computed electron affinities of radicals (gas phase, 298.15 K, from a machine-learned potential, ±0.4 kcal/mol)

radical       anion          electron affinity (kcal/mol)
O=C[C](Cl)CO  O=C[C-](Cl)CO  55.5
[O]CC(Cl)C=O  O=CC(Cl)C[O-]  64.8